Computed bonds broken and formed (isolated molecules, 298.15 K, bond dissociation enthalpies in kJ/mol, ±2 kJ/mol)

C=CCC(C)C(F)(F)F + [H][H] -> C=C + CC(C)C(F)(F)F
Broken: C-C in C=CCC(C)C(F)(F)F 423.8, H-H in [H][H] 435.4
Formed: C-H in C=C 462.1, C-H in CC(C)C(F)(F)F 430.7
ΔH = 859.2 - 892.8 = -33.6 kJ/mol

CSc1cccc(C(=O)NCCl)c1 + [H][H] -> CSc1ccccc1 + O=CNCCl
Broken: C-C in CSc1cccc(C(=O)NCCl)c1 428.9, H-H in [H][H] 435.4
Formed: C-H in CSc1ccccc1 466.4, C-H in O=CNCCl 394.3
ΔH = 864.3 - 860.7 = 3.6 kJ/mol